## Enthalpies of isomers of C11H12O, computed (gas phase, 298.15 K, from a machine-learned potential, ±0.2 kcal/mol)

{"isomer": "C=C[C@@H](C#CC)O/C=C\\C#CC", "delta_h_relative_to_the_lowest_isomer_listed_kcal_per_mol": 0.5}
{"isomer": "C=C[C@@H](C#CC)O/C=C/C#CC", "delta_h_relative_to_the_lowest_isomer_listed_kcal_per_mol": 0.0}